**Computed bonds broken and formed (isolated molecules, 298.15 K, bond dissociation enthalpies in kJ/mol, ±2 kJ/mol)**

C=CCC(N)(C#N)C[Si](C)(C)C + Cl → NCl + C=CCC(C#N)C[Si](C)(C)C: ΔH 122 kJ/mol
  broken: N-C in C=CCC(N)(C#N)C[Si](C)(C)C 311, Cl-H in Cl 431
  formed: N-Cl in NCl 256, C-H in C=CCC(C#N)C[Si](C)(C)C 364